## Calculated conformers of C/N=C(/CN)COC (gas phase, atoms numbered as in the SMILES, hydrogens last, from a machine-learned potential, ±0.4 kJ/mol)

conformer: shape | ΔE (kJ/mol)
- 1: N2-C3-C4-N5 5°; C3-C4-N5-H14 -50°; N2-C3-C6-O7 52°; C3-C6-O7-C8 63° | 0.00
- 2: N2-C3-C4-N5 4°; C3-C4-N5-H14 -46°; N2-C3-C6-O7 56°; C3-C6-O7-C8 63° | 0.13
- 3: N2-C3-C4-N5 -3°; C3-C4-N5-H14 48°; N2-C3-C6-O7 68°; C3-C6-O7-C8 179° | 0.46
- 4: N2-C3-C4-N5 114°; C3-C4-N5-H14 -72°; N2-C3-C6-O7 -47°; C3-C6-O7-C8 -65° | 2.35
- 5: N2-C3-C4-N5 121°; C3-C4-N5-H14 80°; N2-C3-C6-O7 165°; C3-C6-O7-C8 179° | 3.45